## Conformers, computed (isolated molecules, atoms numbered as in the SMILES, hydrogens last, machine-learned potential, ±0.4 kJ/mol)

### NCCOC(=O)CC(F)(F)F

| conformer | shape | relative energy (kJ/mol) |
| --- | --- | --- |
| 1 | H12-N1-C2-C3 -64°; N1-C2-C3-O4 62°; C2-C3-O4-C5 85°; C3-O4-C5-O6 5°; O4-C5-C7-C8 85° | 0.00 |
| 2 | H12-N1-C2-C3 -63°; N1-C2-C3-O4 -62°; C2-C3-O4-C5 173°; C3-O4-C5-O6 3°; O4-C5-C7-C8 82° | 1.05 |
| 3 | H12-N1-C2-C3 176°; N1-C2-C3-O4 64°; C2-C3-O4-C5 178°; C3-O4-C5-O6 -1°; O4-C5-C7-C8 169° | 1.66 |
| 4 | H12-N1-C2-C3 -56°; N1-C2-C3-O4 63°; C2-C3-O4-C5 -177°; C3-O4-C5-O6 0°; O4-C5-C7-C8 -175° | 2.50 |
| 5 | H12-N1-C2-C3 -58°; N1-C2-C3-O4 63°; C2-C3-O4-C5 -179°; C3-O4-C5-O6 2°; O4-C5-C7-C8 90° | 2.80 |

### CP(C)[C@@]1(OC(F)(F)F)C[C@@H](B(O)O/C=N/O)[C@H](NN)CS1

| conformer | shape | relative energy (kJ/mol) |
| --- | --- | --- |
| 1 | C1-P2-C4-O5 87°; P2-C4-O5-C6 -90°; C4-O5-C6-F7 164°; C10-C11-B12-O13 115°; C11-B12-O13-H32 -178°; P2 on C4 equatorial; O5 on C4 axial; B12 on C11 equatorial; N19 on C18 equatorial; hydrogen bond O13-H···N16 1.88 Å; hydrogen bond N19-H···O13 2.19 Å | 0.00 |
| 2 | C1-P2-C4-O5 -94°; P2-C4-O5-C6 60°; C4-O5-C6-F7 -68°; C10-C11-B12-O13 155°; C11-B12-O13-H32 1°; P2 on C4 equatorial; O5 on C4 axial; B12 on C11 equatorial; N19 on C18 equatorial | 1.03 |
| 3 | C1-P2-C4-O5 -36°; P2-C4-O5-C6 -114°; C4-O5-C6-F7 178°; C10-C11-B12-O13 83°; C11-B12-O13-H32 -177°; P2 on C4 equatorial; O5 on C4 axial; B12 on C11 equatorial; N19 on C18 equatorial | 16.69 |
| 4 | C1-P2-C4-O5 58°; P2-C4-O5-C6 82°; C4-O5-C6-F7 -167°; C10-C11-B12-O13 1°; C11-B12-O13-H32 180°; hydrogen bond O13-H···N16 1.90 Å | 19.28 |

### CP(C)[C@@]1(OC(F)(F)F)C[C@@H](B(O)O/C=N\O)[C@H](NN)CS1

| conformer | shape | relative energy (kJ/mol) |
| --- | --- | --- |
| 1 | C1-P2-C4-O5 166°; P2-C4-O5-C6 60°; C4-O5-C6-F7 173°; C10-C11-B12-O13 153°; C11-B12-O13-H32 -2°; P2 on C4 equatorial; O5 on C4 axial; B12 on C11 equatorial; N19 on C18 equatorial | 0.00 |
| 2 | C1-P2-C4-O5 -173°; P2-C4-O5-C6 -42°; C4-O5-C6-F7 -44°; C10-C11-B12-O13 -135°; C11-B12-O13-H32 -1°; P2 on C4 equatorial; O5 on C4 axial; B12 on C11 equatorial; N19 on C18 equatorial; hydrogen bond N19-H···O17 2.30 Å | 15.07 |
| 3 | C1-P2-C4-O5 52°; P2-C4-O5-C6 170°; C4-O5-C6-F7 49°; C10-C11-B12-O13 114°; C11-B12-O13-H32 16°; P2 on C4 equatorial; O5 on C4 axial; B12 on C11 equatorial; N19 on C18 equatorial | 20.48 |
| 4 | C1-P2-C4-O5 -57°; P2-C4-O5-C6 170°; C4-O5-C6-F7 57°; C10-C11-B12-O13 -73°; C11-B12-O13-H32 -2° | 29.18 |

### O/N=C(\S)Cc1ccc(F)cc1

| conformer | shape | relative energy (kJ/mol) |
| --- | --- | --- |
| 1 | H13-O1-N2-C3 -180°; N2-C3-S4-H14 3°; N2-C3-C5-C6 113°; C3-C5-C6-C7 115° | 0.00 |
| 2 | H13-O1-N2-C3 179°; N2-C3-S4-H14 -4°; N2-C3-C5-C6 -120°; C3-C5-C6-C7 -108° | 0.22 |
| 3 | H13-O1-N2-C3 180°; N2-C3-S4-H14 -174°; N2-C3-C5-C6 119°; C3-C5-C6-C7 120° | 1.15 |